Computed positions (Å) and forces (kcal/mol/Å, ±0.2), distorted molecules. Atoms in the order of the SMILES, hydrogens last

N#CCNC(N)=O:

Energy above the relaxed shape: 198.1 kcal/mol

| atom | x (Å) | y (Å) | z (Å) | Fx (kcal/mol/Å) | Fy (kcal/mol/Å) | Fz (kcal/mol/Å) |
| --- | --- | --- | --- | --- | --- | --- |
| N1 | 0.676 | -1.857 | -2.473 | 175.4 | -68.0 | -205.1 |
| C2 | -0.032 | -1.559 | -1.717 | -195.1 | 47.9 | 282.5 |
| C3 | -0.672 | -1.407 | -0.195 | -59.1 | 127.0 | -202.1 |
| N4 | -0.124 | -0.475 | 0.537 | 263.8 | 166.7 | 162.9 |
| C5 | 0.046 | 0.939 | 0.272 | -287.3 | -95.3 | -248.7 |
| N6 | 0.574 | 1.837 | 0.813 | 291.4 | -125.6 | 294.1 |
| O7 | -0.762 | 1.664 | -0.622 | 30.2 | -117.0 | 25.9 |
| H8 | -0.912 | -2.115 | 0.419 | -29.5 | -122.1 | 49.7 |
| H9 | -1.555 | -0.629 | -0.280 | -5.8 | -59.3 | -31.9 |
| H10 | 1.067 | -0.589 | 1.039 | -94.8 | -15.3 | -39.3 |
| H11 | 0.463 | 2.673 | 0.897 | -65.0 | 272.7 | -19.4 |
| H12 | 1.118 | 1.683 | 1.833 | -24.3 | -11.7 | -68.5 |

C=C[C@@H](CCl)S/C=C\Cl:

Energy above the relaxed shape: 20.1 kcal/mol

| atom | x (Å) | y (Å) | z (Å) | Fx (kcal/mol/Å) | Fy (kcal/mol/Å) | Fz (kcal/mol/Å) |
| --- | --- | --- | --- | --- | --- | --- |
| C1 | 2.267 | -0.168 | -0.353 | -117.8 | -69.7 | -71.6 |
| C2 | 1.339 | 0.824 | -0.407 | 71.1 | 12.6 | 13.3 |
| C3 | -0.043 | 0.864 | -0.923 | -3.7 | -4.6 | -25.7 |
| C4 | -0.521 | -0.381 | -1.662 | -40.7 | 21.1 | -32.6 |
| Cl5 | 0.325 | -0.631 | -3.306 | -13.6 | 6.6 | 28.3 |
| S6 | -1.144 | 1.149 | 0.495 | -17.3 | 23.6 | -13.6 |
| C7 | -0.798 | -0.193 | 1.502 | -15.4 | 17.4 | 5.0 |
| C8 | -1.544 | -0.460 | 2.566 | -3.8 | -10.4 | 11.6 |
| Cl9 | -2.981 | 0.395 | 2.984 | 2.0 | 1.0 | -4.3 |
| H10 | 1.898 | -1.232 | -0.885 | 29.2 | 62.9 | 36.4 |
| H11 | 3.230 | -0.180 | 0.010 | 41.0 | 12.0 | 20.0 |
| H12 | 1.723 | 1.782 | -0.018 | -13.0 | -6.1 | -2.0 |
| H13 | -0.203 | 1.741 | -1.624 | 5.3 | -17.8 | 24.0 |
| H14 | -1.660 | -0.253 | -1.875 | 49.6 | -9.5 | 5.3 |
| H15 | -0.346 | -1.267 | -1.097 | 1.3 | -15.2 | 6.1 |
| H16 | 0.127 | -0.650 | 1.311 | 22.8 | -21.4 | 0.3 |
| H17 | -1.306 | -1.229 | 3.279 | 2.9 | -2.6 | -0.5 |